Calculated geometry (gas phase, Å, at the energy minimum)

32
C11H19NO
H -0.4013 4.5225 -2.7640
C 0.2450 3.9841 -3.4447
H -1.1845 -3.2674 0.2023
H 1.4457 2.2992 -3.7897
C 0.1446 1.0392 0.8835
H -0.8412 1.2598 0.4663
C -1.9902 -1.0511 1.5501
H -2.1896 -0.5836 0.5795
C 1.1559 1.0226 -1.4518
H 1.0631 -1.6692 -1.0546
H -2.5043 -0.4709 2.3146
C -0.2500 -3.2628 0.7742
H -0.0277 2.7271 -1.0901
H -0.5594 -1.0163 -0.8904
C 0.8040 2.8216 -3.0888
H 0.9763 0.0531 2.6067
H -2.4240 -2.0489 1.5417
O -0.4330 -3.8800 2.0323
C 0.6035 2.1947 -1.7927
H 1.9871 0.1561 0.2784
H 1.7795 0.5187 -2.1862
C 0.9863 0.2999 -0.1513
C 0.2577 -1.8427 0.9377
H -0.5847 -3.1547 2.6511
H 1.2485 -1.9039 1.4027
N -0.5779 -1.1248 1.9095
H 0.4806 -3.8454 0.2128
H 0.4164 4.4183 -4.4181
H -0.6326 0.7131 2.8812
C -0.0072 0.1979 2.1516
H 0.6057 1.9966 1.1341
C 0.4077 -1.1030 -0.3880

Structure: C=C/C=C/[C@H]1CCN(C)[C@@H](CO)C1

34
C11H15N5O3
C 0.3680 -1.3976 0.6489
H 1.1500 2.6472 0.8583
C 0.5452 0.1123 0.4363
O 2.2612 -1.5594 -2.0112
C -0.5434 0.4061 2.6680
C 1.1778 -2.2311 -1.6918
O 2.8648 0.1295 0.9007
C 0.4095 2.2960 1.5721
N 0.4755 0.8427 1.7222
H -0.5602 -1.5917 1.1816
C -0.4461 0.6604 -0.5802
C 0.3273 -2.1969 -0.6164
H -0.5757 2.6421 1.2387
H 1.1808 -1.7202 1.3028
C -0.6204 -3.1908 -0.9645
H -0.5133 2.9095 -2.9144
O 0.7863 -3.1381 -2.5855
C -2.6018 0.8677 -1.5372
H -1.5628 0.5022 2.2717
H 1.9684 1.2789 -0.4435
N -0.0028 1.6205 -1.3960
H 0.6264 2.7483 2.5377
H -2.1448 -0.5468 0.0141
H -3.6443 0.5912 -1.6218
N 1.8969 0.3188 -0.1181
H -1.4814 -3.5161 -0.3999
N -2.1712 1.8250 -2.3625
H -0.3742 -0.6180 2.9844
N -0.3792 -3.7674 -2.1123
H 2.4066 0.4581 1.6978
H 2.3053 -0.8079 -1.3612
H -0.4707 1.0401 3.5493
C -1.7718 0.2423 -0.6204
C -0.8858 2.1434 -2.2479

Structure: CN(C)[C@](Cc1cnoc1O)(NO)c1ccncn1

26
C10H16
H 2.3929 1.2300 0.6957
H 0.7982 0.3215 -1.7188
H 0.9432 -2.5556 -0.7098
C 1.1243 -0.4337 -0.9971
H 2.2154 -0.4576 -1.0332
C -1.4290 -1.3656 0.0928
H 1.5209 2.6957 2.4552
H 0.8711 -2.0629 -2.3930
H 1.0204 -0.7605 1.1132
H -2.5174 -1.3382 0.1510
C 0.6795 -0.0015 0.3977
C -1.4467 1.0736 -0.3171
C -0.8599 0.0038 0.4959
C 0.9591 1.8008 2.1917
H -1.3742 -1.0776 -2.0328
H -0.0994 2.0431 2.2809
H -2.3566 2.7225 -1.5807
C -1.9272 1.9494 -0.9936
C 1.3088 1.3324 0.7857
H 1.1920 1.0314 2.9296
H -1.1402 0.1960 1.5340
C -0.9726 -1.7812 -1.2993
H 1.0052 2.0899 0.0589
H -1.0804 -2.1004 0.8239
C 0.5492 -1.7910 -1.3868
H -1.3766 -2.7643 -1.5440

Structure: C#C[C@H]1CCCC[C@H]1CC

16
C3H7N3O3
H 0.6721 1.7368 -1.4918
H 2.0289 -2.1119 1.4630
H 0.5632 -2.8227 2.1730
C 0.9975 -1.9187 1.7569
H -1.2283 -0.4755 -1.1132
H 0.9975 -1.1425 2.5156
O 1.1945 0.5452 0.5334
N -1.1808 2.2488 -0.6849
N -0.3329 -0.0167 -1.0739
O -1.9545 1.7498 0.1120
N 0.1831 -1.4868 0.6381
C -0.3237 1.3143 -1.5358
O -1.0429 3.4375 -0.9067
H -0.2439 -2.1891 0.0627
C 0.4121 -0.2675 0.0853
H -0.7419 1.3988 -2.5337

Structure: CNC(=O)NC[N+](=O)[O-]

29
C10H11NO6S
O 2.5432 -0.9946 -0.6631
C -0.1352 -1.6591 0.6764
C -1.4893 -1.8740 0.8916
C -0.3768 -2.6482 2.6123
N -1.2817 -0.7360 -0.9686
H -0.1445 -3.6393 2.9869
C -0.3564 -0.8344 4.5706
C 1.5717 1.4012 -0.7634
H -0.4714 1.7984 -0.2698
H 0.5976 2.8061 -2.9603
C -2.2072 -1.2909 -0.1186
C 0.0061 -0.9422 -0.4878
C -0.2138 2.4816 -2.3042
O 0.6071 -2.3060 1.6100
S 1.4168 -0.3338 -1.2559
O 1.9733 1.4448 0.5738
H 0.5621 3.2001 -0.4536
H -1.4818 -0.0438 -1.6838
H -0.9438 3.2869 -2.2607
O 1.2344 -0.3507 -2.6856
H 2.6714 0.7897 0.6942
O -0.8919 1.3719 -2.8816
H -0.2142 0.7612 -3.2010
H 2.3530 1.7571 -1.4485
C -0.3690 -1.6428 3.6789
O -1.6629 -2.6954 1.9758
H -3.2601 -1.2275 -0.3191
H -0.3462 -0.1143 5.3510
C 0.3094 2.2341 -0.8957

Structure: C#C[C@H]1Oc2c[nH]c(S(=O)(=O)[C@H](O)CCO)c2O1

29
C10H11NO6S
N 0.9114 0.8173 -1.7811
C -1.3992 4.4010 0.4038
C 1.2023 -3.5717 1.4267
H 0.3414 -3.0503 -1.0032
H -0.4738 -2.6011 2.3523
O 1.7382 -3.8187 0.1258
O -1.6524 3.2728 -1.6806
O -0.3527 -2.3743 -0.9910
C 0.3110 0.6686 -0.5418
C -0.4020 -1.9024 0.3183
H 1.7578 0.3308 -2.0185
H 1.1801 -4.5228 1.9549
C -0.6639 1.6333 -0.4846
H -3.1438 3.3919 -0.2728
H -1.3578 -1.3965 0.4636
O 2.0906 -1.0275 0.0278
C -0.2078 -2.9909 1.3699
H 1.8643 -2.8994 1.9727
H 2.2515 -3.0324 -0.0962
O -1.6985 2.0414 0.2980
C -0.6269 2.3619 -1.6650
H -0.3950 6.1002 1.5160
C -0.8714 5.3074 0.9938
C -2.0632 3.3040 -0.3053
C 0.3610 1.8672 -2.4750
S 0.8161 -0.5724 0.5402
H 0.7122 2.1476 -3.4496
H -0.9243 -3.7716 1.1102
O 0.6950 -0.1133 1.8906

Structure: C#C[C@H]1Oc2c[nH]c(S(=O)(=O)[C@@H](O)CCO)c2O1